**Calculated bond dissociation enthalpy by substituent (gas phase, 298.15 K, machine-learned potential, ±0.6 kcal/mol)**

substituent: molecule | product | bond dissociation enthalpy (kcal/mol)
aminomethyl: NCC(F)NC(=O)c1ccccc1 | NCC(F)NC(=O)c1c[c]ccc1 + [H] | 112.8
acetamido: CC(=O)NC(F)NC(=O)c1ccccc1 | CC(=O)NC(F)NC(=O)c1c[c]ccc1 + [H] | 112.8
tert-butyl: CC(C)(C)C(F)NC(=O)c1ccccc1 | CC(C)(C)C(F)NC(=O)c1c[c]ccc1 + [H] | 112.9
benzyl: O=C(NC(F)Cc1ccccc1)c1ccccc1 | O=C(NC(F)Cc1ccccc1)c1c[c]ccc1 + [H] | 112.9
methyl: CC(F)NC(=O)c1ccccc1 | CC(F)NC(=O)c1c[c]ccc1 + [H] | 112.9
dimethylamino: CN(C)C(F)NC(=O)c1ccccc1 | CN(C)C(F)NC(=O)c1c[c]ccc1 + [H] | 112.9
ethyl: CCC(F)NC(=O)c1ccccc1 | CCC(F)NC(=O)c1c[c]ccc1 + [H] | 112.9
phenyl: O=C(NC(F)c1ccccc1)c1ccccc1 | O=C(NC(F)c1ccccc1)c1c[c]ccc1 + [H] | 112.9
cyclopropyl: O=C(NC(F)C1CC1)c1ccccc1 | O=C(NC(F)C1CC1)c1c[c]ccc1 + [H] | 112.9
isopropyl: CC(C)C(F)NC(=O)c1ccccc1 | CC(C)C(F)NC(=O)c1c[c]ccc1 + [H] | 112.9
carbamoyl: NC(=O)C(F)NC(=O)c1ccccc1 | NC(=O)C(F)NC(=O)c1c[c]ccc1 + [H] | 113.0
acetyl: CC(=O)C(F)NC(=O)c1ccccc1 | CC(=O)C(F)NC(=O)c1c[c]ccc1 + [H] | 113.0
amino: NC(F)NC(=O)c1ccccc1 | NC(F)NC(=O)c1c[c]ccc1 + [H] | 113.0
methoxycarbonyl: COC(=O)C(F)NC(=O)c1ccccc1 | COC(=O)C(F)NC(=O)c1c[c]ccc1 + [H] | 113.0
acetoxy: CC(=O)OC(F)NC(=O)c1ccccc1 | CC(=O)OC(F)NC(=O)c1c[c]ccc1 + [H] | 113.0
vinyl: C=CC(F)NC(=O)c1ccccc1 | C=CC(F)NC(=O)c1c[c]ccc1 + [H] | 113.0
H: O=C(NCF)c1ccccc1 | O=C(NCF)c1c[c]ccc1 + [H] | 113.0
methoxy: COC(F)NC(=O)c1ccccc1 | COC(F)NC(=O)c1c[c]ccc1 + [H] | 113.0
hydroxymethyl: O=C(NC(F)CO)c1ccccc1 | O=C(NC(F)CO)c1c[c]ccc1 + [H] | 113.0
mercapto: O=C(NC(F)S)c1ccccc1 | O=C(NC(F)S)c1c[c]ccc1 + [H] | 113.0
ethynyl: C#CC(F)NC(=O)c1ccccc1 | C#CC(F)NC(=O)c1c[c]ccc1 + [H] | 113.0
carboxy: O=C(NC(F)C(=O)O)c1ccccc1 | O=C(NC(F)C(=O)O)c1c[c]ccc1 + [H] | 113.1
methylthio: CSC(F)NC(=O)c1ccccc1 | CSC(F)NC(=O)c1c[c]ccc1 + [H] | 113.1
formyl: O=CC(F)NC(=O)c1ccccc1 | O=CC(F)NC(=O)c1c[c]ccc1 + [H] | 113.1
chloro: O=C(NC(F)Cl)c1ccccc1 | O=C(NC(F)Cl)c1c[c]ccc1 + [H] | 113.1
fluoro: O=C(NC(F)F)c1ccccc1 | O=C(NC(F)F)c1c[c]ccc1 + [H] | 113.1
bromo: O=C(NC(F)Br)c1ccccc1 | O=C(NC(F)Br)c1c[c]ccc1 + [H] | 113.1
trifluoromethyl: O=C(NC(F)C(F)(F)F)c1ccccc1 | O=C(NC(F)C(F)(F)F)c1c[c]ccc1 + [H] | 113.2
cyano: N#CC(F)NC(=O)c1ccccc1 | N#CC(F)NC(=O)c1c[c]ccc1 + [H] | 113.2
nitro: O=C(NC(F)[N+](=O)[O-])c1ccccc1 | O=C(NC(F)[N+](=O)[O-])c1c[c]ccc1 + [H] | 113.2
methylsulfonyl: CS(=O)(=O)C(F)NC(=O)c1ccccc1 | CS(=O)(=O)C(F)NC(=O)c1c[c]ccc1 + [H] | 113.3
hydroxy: O=C(NC(O)F)c1ccccc1 | O=C(NC(O)F)c1c[c]ccc1 + [H] | 113.3